## Computed enthalpies of isomers (isolated molecules, 298.15 K)

### C19H21N3O (±4 kJ/mol)

isomer: ΔH relative to the lowest isomer listed (kJ/mol)
CC[C@@H](CCc1c[nH]c(Oc2ccccn2)n1)c1ccccc1: 0.0
CC(C)c1cc(CCc2ccccc2)ccc1Oc1nnc[nH]1: 50.4
O=C(C[C@@H]1CCCc2ncccc21)[C@H]1CCc2ccnnc2C1: 52.5
O=C([C@@H]1CC[C@@H](/N=N/c2ccc[nH]2)C1)[C@H]1CCc2ccccc21: 109.0

### C10H14BNO4 (±1.1 kJ/mol)

CO/C(COc1ccccc1)=N/CB(O)O: 0.0
CO/C(COc1ccccc1)=N\CB(O)O: 9.6